Computed isomers (gas phase, 298.15 K)

C4H4BrCl (±0.3 kcal/mol)

{"isomer": "ClCC1=C[C@@H]1Br", "delta_h_relative_to_the_lowest_isomer_listed_kcal_per_mol": 21.2}
{"isomer": "ClCC#CCBr", "delta_h_relative_to_the_lowest_isomer_listed_kcal_per_mol": 9.5}
{"isomer": "C#C[C@@H](Cl)CBr", "delta_h_relative_to_the_lowest_isomer_listed_kcal_per_mol": 9.2}
{"isomer": "C#CC[C@@H](Cl)Br", "delta_h_relative_to_the_lowest_isomer_listed_kcal_per_mol": 9.1}
{"isomer": "Cl[C@@H]1C=C(Br)C1", "delta_h_relative_to_the_lowest_isomer_listed_kcal_per_mol": 0.0}

C13H24S (±0.2 kcal/mol)

{"isomer": "CC(C)(C)[C@@]12CCCC[C@H]1C[C@@H](S)C2", "delta_h_relative_to_the_lowest_isomer_listed_kcal_per_mol": 13.0}
{"isomer": "CC(C)(C)[C@@]12CCCC[C@H]1C[C@H](S)C2", "delta_h_relative_to_the_lowest_isomer_listed_kcal_per_mol": 10.6}
{"isomer": "CC(C)(C)[C@@]12CCCC[C@@H]1C[C@@H](S)C2", "delta_h_relative_to_the_lowest_isomer_listed_kcal_per_mol": 2.0}
{"isomer": "CC(C)(C)[C@@]12CCCC[C@@H]1C[C@H](S)C2", "delta_h_relative_to_the_lowest_isomer_listed_kcal_per_mol": 0.0}

C9H18S (±0.5 kcal/mol)

{"isomer": "CSCCCCCC1CC1", "delta_h_relative_to_the_lowest_isomer_listed_kcal_per_mol": 31.1}
{"isomer": "CC(C)(C)CSCC1CC1", "delta_h_relative_to_the_lowest_isomer_listed_kcal_per_mol": 26.0}
{"isomer": "CSC/C=C/CC(C)(C)C", "delta_h_relative_to_the_lowest_isomer_listed_kcal_per_mol": 17.1}
{"isomer": "CC(C)C(=S)CC(C)(C)C", "delta_h_relative_to_the_lowest_isomer_listed_kcal_per_mol": 12.2}
{"isomer": "CC(C)[C@@H]1CCCC[C@H]1S", "delta_h_relative_to_the_lowest_isomer_listed_kcal_per_mol": 0.0}

C10H12N4O2 (±0.3 kcal/mol)

{"isomer": "OCC[C@@H](/C=N/O)c1ccnc2c[nH]nc12", "delta_h_relative_to_the_lowest_isomer_listed_kcal_per_mol": 0.0}
{"isomer": "OCC[C@@H](/C=N\\O)c1ccnc2c[nH]nc12", "delta_h_relative_to_the_lowest_isomer_listed_kcal_per_mol": 0.0}

C7H13O3P (±0.2 kcal/mol)

{"isomer": "COP(=O)(/C=C/C1CC1)OC", "delta_h_relative_to_the_lowest_isomer_listed_kcal_per_mol": 0.4}
{"isomer": "COP(=O)(/C=C\\C1CC1)OC", "delta_h_relative_to_the_lowest_isomer_listed_kcal_per_mol": 0.0}

C7H12O3 (±0.2 kcal/mol)

{"isomer": "CC[C@@H]1OCC[C@@H]1C(=O)O", "delta_h_relative_to_the_lowest_isomer_listed_kcal_per_mol": 1.5}
{"isomer": "CC[C@@H]1OCC[C@H]1C(=O)O", "delta_h_relative_to_the_lowest_isomer_listed_kcal_per_mol": 0.0}

C7H8N2O3S (±0.2 kcal/mol)

{"isomer": "O=S(=O)(N/C=N/O)c1ccccc1", "delta_h_relative_to_the_lowest_isomer_listed_kcal_per_mol": 3.5}
{"isomer": "O=S(=O)(N/C=N\\O)c1ccccc1", "delta_h_relative_to_the_lowest_isomer_listed_kcal_per_mol": 0.0}

C7H7N5OS (±0.2 kcal/mol)

{"isomer": "C#Cc1cnc([C@@H](N)S/C=N/O)nn1", "delta_h_relative_to_the_lowest_isomer_listed_kcal_per_mol": 0.6}
{"isomer": "C#Cc1cnc([C@@H](N)S/C=N\\O)nn1", "delta_h_relative_to_the_lowest_isomer_listed_kcal_per_mol": 0.0}